# Geometry, calculated (isolated molecules, Å, at the energy minimum)

44
C14H24F3NOS
H -0.7841 1.1820 2.0841
H 0.9887 2.8034 1.1452
F 3.4013 0.8146 2.1640
C -2.6318 -1.9809 -1.4335
C -1.4324 1.5719 1.3017
H -2.7766 0.0590 -0.7867
O -1.9511 -0.0031 -2.6274
C 2.3348 -1.7414 1.2379
F 2.3356 -0.3957 3.5932
H 0.6915 -1.5097 -2.0426
C -0.6636 1.8805 0.0148
H -0.2155 3.9203 0.5352
C 0.7987 -2.8609 -0.3627
H -2.0318 3.4198 -0.6023
H 0.2847 0.8844 -1.6145
C -2.0839 -0.5712 -1.3380
C 1.4780 0.3741 0.0551
H 0.8574 -3.8033 -0.9082
H 0.9535 3.2156 -0.5748
H 2.0052 1.3175 0.1604
C 0.0842 0.6272 -0.5692
H -2.2396 0.8580 1.1371
H 2.0918 -2.3754 2.0903
S -1.2496 -2.9031 -2.1411
H -2.4721 1.8618 -1.2747
H 0.5351 -0.6492 1.7321
H 3.3995 -1.5156 1.3063
H -0.9824 -0.9909 0.4162
H -1.1060 2.7303 -1.9374
H 0.2112 -3.0652 0.5361
C 2.1828 0.3639 2.4974
N 2.1440 -2.5060 0.0326
C 0.3371 3.0098 0.3028
H -3.4872 -2.0358 -2.1023
H -2.9049 -2.3728 -0.4547
H -1.6117 -0.7031 -3.1990
C 0.0160 -1.8809 -1.2675
F 1.4690 1.4327 2.8783
C -0.7359 -0.6872 -0.6070
H -1.8846 2.4888 1.6829
H 2.6822 -2.1523 -0.7425
C -1.6311 2.4915 -1.0123
H 2.0552 -0.1868 -0.6799
C 1.5383 -0.4165 1.3745

Structure: CC(C)(C)[C@H]1C[C@H](C(F)(F)F)CNC[C@H]2SC[C@H](O)[C@@H]21

44
C14H24F3NOS
C 2.5749 0.3009 -1.7018
F -2.0123 1.9394 -3.5163
H -1.2366 1.4039 1.7302
F -0.0150 1.1551 -3.6941
H 2.6143 -0.0832 1.7047
H 0.7715 -0.8414 1.6529
C -0.0327 -0.2932 1.1552
H -3.9643 -0.8039 -0.5304
H 2.4041 1.3780 -1.7354
C -2.5177 0.5313 -1.0473
C -0.9881 1.4262 -2.8142
H -2.1341 1.2402 -0.3075
N -2.9705 -0.6961 -0.4028
C -0.5718 0.3044 3.4649
H -2.9056 0.1472 1.5455
C -1.2463 -1.2230 1.3888
F -0.5374 2.4129 -2.0254
H -1.8732 -0.4445 -2.8180
H 0.3815 0.2254 3.9883
H 2.1382 -0.1342 -2.5976
H 2.7664 1.4012 0.7341
C 2.8643 0.3157 0.7204
H -3.3304 -1.5444 1.4390
H 1.8586 -2.2658 0.5197
H -0.7147 -1.5381 -1.1009
C -1.4246 0.1955 -2.0543
H 1.4646 1.5571 2.3983
H 3.9139 0.0767 0.5454
H 0.4410 1.1472 -0.3631
H -1.0561 -2.2183 0.9875
C 2.0179 -0.2932 -0.4023
C -2.6723 -0.7858 1.0165
H -1.2476 0.9102 4.0627
S -1.2505 -1.3713 3.2204
C 0.4960 0.0612 -0.2655
H -3.3468 1.0229 -1.5560
H 0.4071 -0.8498 -2.2306
H 3.2962 -2.0337 -0.4683
C 2.2312 -1.8083 -0.3988
O 0.6322 1.9309 2.1002
H 3.6509 0.1288 -1.7503
C -0.2789 -0.5955 -1.4278
C -0.3336 0.9019 2.0746
H 1.7360 -2.2906 -1.2407

Structure: CC(C)(C)[C@H]1C[C@H](C(F)(F)F)CNC[C@@H]2SC[C@@H](O)[C@H]12

44
C14H24F3NOS
H -0.5648 -2.1218 -0.6444
C -1.6288 -1.3894 0.9734
N 1.0149 -0.0871 2.4718
H 2.1061 1.3870 0.2065
H -2.3517 -2.8583 2.3855
H 2.4163 -1.6646 2.2868
C 1.7413 -1.0707 1.6672
C -0.3496 -1.3675 0.1123
H 0.4608 -1.7196 -2.7941
C 1.2495 1.7248 0.7947
H -2.6849 -0.2555 -1.4736
H 1.1246 -0.2371 -0.9071
C -0.0458 1.2462 0.1189
H 2.4618 1.4765 2.5552
C 0.1820 1.0586 -2.8973
H -0.7852 -0.3097 2.3257
H 1.2122 0.7234 -3.0346
C 0.8037 -2.0138 0.9246
H -0.2693 1.1610 -3.8846
S 0.0120 -3.1618 2.1076
F 2.4424 3.6932 1.3422
C -1.6739 -2.8074 1.5377
F 1.3852 3.6759 -0.5322
C -0.5399 -1.2844 -2.8416
H 0.7863 1.9217 2.8854
H -2.4724 0.5933 -2.9990
H -1.2539 -2.0219 -2.4775
C 1.3386 3.2340 0.7326
H -0.3300 2.0182 -0.5907
H 1.1038 -0.3128 3.4523
H -0.8483 1.1974 0.8492
H -0.7740 -1.1043 -3.8911
C 1.4236 1.2966 2.2581
C -2.0705 0.4795 -1.9911
C 0.0645 -0.0893 -0.6616
H 2.3712 -0.5553 0.9407
H -1.9747 -3.5305 0.7796
H -2.5062 -1.2323 0.3440
H 0.2093 2.0491 -2.4473
C -0.6089 0.0375 -2.0690
O -1.7016 -0.4403 2.0072
H -2.1850 1.4346 -1.4799
H 1.4172 -2.6037 0.2398
F 0.2922 3.8306 1.3174

Structure: CC(C)(C)[C@H]1C[C@@H](C(F)(F)F)CNC[C@H]2SC[C@@H](O)[C@H]21